## Bonds broken and formed, computed (isolated molecules, 298.15 K, bond dissociation enthalpies in kJ/mol, ±2 kJ/mol)

O=C=C(O)COC(F)(F)F + hydrogen ([H][H]) → OC(F)(F)F + CC(O)=C=O; broken O-C in O=C=C(O)COC(F)(F)F 316.3, H-H in hydrogen ([H][H]) 435.4; formed O-H in OC(F)(F)F 500.1, C-H in CC(O)=C=O 328.6; ΔH 751.7 - 828.7 = -77.0 kJ/mol

CC(=O)NCNC(=O)C(N)NC(C)=O + water (O) → CC(=O)NCNC(=O)C(N)O + acetamide (CC(N)=O); broken C-N in CC(=O)NCNC(=O)C(N)NC(C)=O 359.6, O-H in water (O) 496.4; formed C-O in CC(=O)NCNC(=O)C(N)O 368.9, N-H in acetamide (CC(N)=O) 466.9; ΔH 856.0 - 835.8 = 20.2 kJ/mol

CC(O)C(O)C#N + hydrogen ([H][H]) → water (O) + CC(O)CC#N; broken O-C in CC(O)C(O)C#N 369.0, H-H in hydrogen ([H][H]) 435.4; formed O-H in water (O) 496.4, C-H in CC(O)CC#N 398.4; ΔH 804.4 - 894.8 = -90.4 kJ/mol

NC(O)(CCc1ccccc1)c1ccccc1 + water (O) → phenol (Oc1ccccc1) + NC(O)CCc1ccccc1; broken C-C in NC(O)(CCc1ccccc1)c1ccccc1 412.5, O-H in water (O) 496.4; formed C-O in phenol (Oc1ccccc1) 465.9, C-H in NC(O)CCc1ccccc1 393.7; ΔH 908.9 - 859.6 = 49.3 kJ/mol